**Torsional energies (computed, gas phase, the rest relaxed at each angle, atoms numbered as in the SMILES, hydrogens last, ±0.004 eV)**

**O=C1CC[C@@H](C(=O)O)N1**

C4-C5-C6-O7 angle (degrees): relative energy (eV)
-165: 0.074
-150: 0.062
-135: 0.052
-120: 0.043
-105: 0.035
-90: 0.032
-75: 0.033
-60: 0.033
-45: 0.030
-30: 0.026
-15: 0.024
0: 0.025
15: 0.035
30: 0.051
45: 0.060
60: 0.047
75: 0.022
90: 0.005
105: 0.000
120: 0.005
135: 0.020
150: 0.046
165: 0.073
180: 0.082

**C[C@@](N)(C#N)C=O**

C1-C2-C6-O7 angle (degrees): relative energy (eV)
-165: 0.082
-150: 0.060
-135: 0.040
-120: 0.027
-105: 0.024
-90: 0.031
-75: 0.044
-60: 0.055
-45: 0.056
-30: 0.049
-15: 0.045
0: 0.052
15: 0.077
30: 0.108
45: 0.133
60: 0.140
75: 0.125
90: 0.089
105: 0.043
120: 0.007
135: 0.000
150: 0.022
165: 0.062
180: 0.088

**CC(=O)[C@@H]1CCCO1**

C1-C2-C4-C5 angle (degrees): relative energy (eV)
-165: 0.045
-150: 0.068
-135: 0.094
-120: 0.104
-105: 0.097
-90: 0.078
-75: 0.078
-60: 0.109
-45: 0.166
-30: 0.224
-15: 0.263
0: 0.259
15: 0.218
30: 0.162
45: 0.105
60: 0.063
75: 0.023
90: 0.000
105: 0.004
120: 0.018
135: 0.019
150: 0.018
165: 0.030
180: 0.039